Calculated bond lengths and angles (gas phase, atoms numbered as in the SMILES, hydrogens last)

CC(C)(C)CC(=O)/C=C/C[N+](=O)[O-]:

bond	length (Å)
C1-C2	1.527
C2-C3	1.526
C2-C4	1.527
C2-C5	1.547
C5-C6	1.509
C6=O7	1.218
C6-C8	1.486
C8=C9	1.335
C9-C10	1.490
C10-N11	1.504
N11=O12	1.218
N11-O13	1.221

angle	value (degrees)
C1-C2-C3	109.6
C1-C2-C4	109.2
C1-C2-C5	111.1
C3-C2-C4	109.2
C3-C2-C5	110.5
C4-C2-C5	107.3
C2-C5-C6	113.7
C5-C6-O7	121.0
C5-C6-C8	120.9
O7-C6-C8	118.1
C6-C8-C9	125.5
C8-C9-C10	122.1
C9-C10-N11	110.5
C10-N11-O12	117.3

CC(C)(C)CC(=O)/C=C\C[N+](=O)[O-]:

bond	length (Å)
C1-C2	1.526
C2-C3	1.528
C2-C4	1.527
C2-C5	1.546
C5-C6	1.508
C6=O7	1.220
C6-C8	1.482
C8=C9	1.339
C9-C10	1.492
C10-N11	1.500
N11=O12	1.221
N11-O13	1.219

angle	value (degrees)
C1-C2-C3	109.7
C1-C2-C4	109.3
C1-C2-C5	110.3
C3-C2-C4	109.2
C3-C2-C5	110.8
C4-C2-C5	107.5
C2-C5-C6	113.5
C5-C6-O7	121.4
C5-C6-C8	117.7
O7-C6-C8	120.9
C6-C8-C9	123.4
C8-C9-C10	124.8
C9-C10-N11	111.1
C10-N11-O12	118.0

CC(C)(C)C/C=C\C(=O)CBr:

bond	length (Å)
C1-C2	1.526
C2-C3	1.526
C2-C4	1.527
C2-C5	1.547
C5-C6	1.494
C6=C7	1.343
C7-C8	1.478
C8=O9	1.215
C8-C10	1.516
C10-Br11	1.944

angle	value (degrees)
C1-C2-C3	109.3
C1-C2-C4	109.7
C1-C2-C5	110.3
C3-C2-C4	109.3
C3-C2-C5	107.5
C4-C2-C5	110.7
C2-C5-C6	113.5
C5-C6-C7	128.3
C6-C7-C8	126.3
C7-C8-O9	125.4
C7-C8-C10	115.5
O9-C8-C10	119.2
C8-C10-Br11	108.7